Calculated bond strengths (gas phase, 298.15 K, ±0.5 kcal/mol):

CC(C)C1CC(CN)C(=O)O1

bond,radicals formed,bond dissociation enthalpy (kcal/mol)
C-C,methyl radical ([CH3]) + C[CH]C1CC(CN)C(=O)O1,89.5
C-C,isopropyl radical (C[CH]C) + NCC1C[CH]OC1=O,88.1
C-C,CC(C)C1C[CH]C(=O)O1 + [CH2]N,79.0
C-N,[CH2]C1CC(C(C)C)OC1=O + amino radical ([NH2]),87.4
C-H,[CH2]C(C)C1CC(CN)C(=O)O1 + hydrogen atom ([H]),101.6
C-H,C[C](C)C1CC(CN)C(=O)O1 + hydrogen atom ([H]),97.2
C-H,CC(C)[C]1CC(CN)C(=O)O1 + hydrogen atom ([H]),96.1
C-H,CC(C)C1[CH]C(CN)C(=O)O1 + hydrogen atom ([H]),99.9
C-H,CC(C)C1C[C](CN)C(=O)O1 + hydrogen atom ([H]),93.3
C-H,CC(C)C1CC([CH]N)C(=O)O1 + hydrogen atom ([H]),91.1
N-H,CC(C)C1CC(C[NH])C(=O)O1 + hydrogen atom ([H]),100.4

O=[N+]([O-])c1cccc([N+](=O)[O-])c1

bond,radicals formed,bond dissociation enthalpy (kcal/mol)
C-H,O=[N+]([O-])c1[c]ccc([N+](=O)[O-])c1 + hydrogen atom ([H]),116.3
C-H,O=[N+]([O-])c1c[c]cc([N+](=O)[O-])c1 + hydrogen atom ([H]),114.4
C-H,O=[N+]([O-])c1[c]c([N+](=O)[O-])ccc1 + hydrogen atom ([H]),118.7
C-N,O=[N+][O-] + O=[N+]([O-])c1c[c]ccc1,71.3

COC(=O)C1CC(F)CO1

bond,radicals formed,bond dissociation enthalpy (kcal/mol)
C-O,methyl radical ([CH3]) + [O]C(=O)C1CC(F)CO1,88.4
C-O,methoxy radical (C[O]) + O=[C]C1CC(F)CO1,99.7
C-C,CO[C]=O + FC1C[CH]OC1,86.8
C-F,COC(=O)C1C[CH]CO1 + fluorine atom ([F]),112.4
C-H,[CH2]OC(=O)C1CC(F)CO1 + hydrogen atom ([H]),99.7
C-H,COC(=O)[C]1CC(F)CO1 + hydrogen atom ([H]),84.6
C-H,COC(=O)C1[CH]C(F)CO1 + hydrogen atom ([H]),99.4
C-H,COC(=O)C1C[C](F)CO1 + hydrogen atom ([H]),100.8
C-H,COC(=O)C1CC(F)[CH]O1 + hydrogen atom ([H]),93.5